**Calculated electron affinities of radicals (isolated molecules, 298.15 K, machine-learned potential, ±2 kJ/mol)**

| radical | anion | electron affinity (kJ/mol) |
| --- | --- | --- |
| [N-]=[N+]=NC(=O)[CH]C(O)CCN | [N-]=[N+]=NC(=O)[CH-]C(O)CCN | 250 |
| [N-]=[N+]=NC(=O)CC([O])CCN | [N-]=[N+]=NC(=O)CC([O-])CCN | 250 |